## Electron affinities of radicals (computed, gas phase, 298.15 K, machine-learned potential, ±0.03 eV)

radical	anion	electron affinity (eV)
[CH2]C(=O)Nc1cccc(C=CCN)c1	[CH2-]C(=O)Nc1cccc(C=CCN)c1	2.018
CC(=O)[N]c1cccc(C=CCN)c1	CC(=O)[N-]c1cccc(C=CCN)c1	2.778
CC(=O)Nc1cccc(C=CC[NH])c1	CC(=O)Nc1cccc(C=CC[NH-])c1	1.421